Computed isomers (isolated molecules, 298.15 K, from a machine-learned potential, ±1.4 kJ/mol):

C14H11BClN3O3:

isomer: enthalpy above the lowest of these (kJ/mol)
Cc1cocc1/C=N/c1cc2c(B(O)O)cc(Cl)cc2nn1: 0
Cc1cocc1/C=N\c1cc2c(B(O)O)cc(Cl)cc2nn1: 24

C14H20BrN3O3S2:

CN(C)[C@H]1C[C@H]2NCCC[C@@]2(S(=O)(=O)c2cnsc2Br)[C@@H]1C=O: 0
CN(C)[C@H]1C[C@@H]2NCCC[C@]2(S(=O)(=O)c2cnsc2Br)[C@H]1C=O: 11
CN(C)[C@H]1C[C@H]2NCCC[C@]2(S(=O)(=O)c2cnsc2Br)[C@@H]1C=O: 24
CN(C)[C@H]1C[C@H]2NCCC[C@]2(S(=O)(=O)c2cnsc2Br)[C@H]1C=O: 47